## Calculated conformers of COCNC(=O)[C@@H](N)CN (gas phase, atoms numbered as in the SMILES, hydrogens last, ±0.4 kJ/mol)

conformer: shape | ΔE (kJ/mol)
1: C1-O2-C3-N4 -68°; O2-C3-N4-C5 101°; C3-N4-C5-O6 6°; N4-C5-C7-N8 24°; C5-C7-N8-H18 84°; hydrogen bond N4-H···N8 2.14 Å | 0.0
2: C1-O2-C3-N4 177°; O2-C3-N4-C5 -94°; C3-N4-C5-O6 -8°; N4-C5-C7-N8 21°; C5-C7-N8-H18 -158° | 9.0
3: C1-O2-C3-N4 -70°; O2-C3-N4-C5 101°; C3-N4-C5-O6 1°; N4-C5-C7-N8 28°; C5-C7-N8-H18 78°; hydrogen bond N10-H···O6 2.20 Å | 10.7
4: C1-O2-C3-N4 -175°; O2-C3-N4-C5 90°; C3-N4-C5-O6 9°; N4-C5-C7-N8 -162°; C5-C7-N8-H18 74°; hydrogen bond N4-H···N10 2.01 Å | 18.8
5: C1-O2-C3-N4 -180°; O2-C3-N4-C5 -179°; C3-N4-C5-O6 -2°; N4-C5-C7-N8 25°; C5-C7-N8-H18 -165°; hydrogen bond N10-H···O6 2.18 Å | 26.2